A relaxed molecule, calculated positions (Å). Atoms in no particular order

atom x y z
O1 0.232 -0.635 2.453
O2 1.892 -1.321 1.117
C3 -1.312 0.248 0.235
C4 0.089 0.544 -2.149
H5 2.750 0.569 1.023
F6 -0.815 2.462 -3.915
H7 0.329 -3.197 2.013
H8 -2.806 1.499 -0.665
C9 -1.747 1.948 -3.104
H10 0.851 1.322 2.165
C11 2.407 -0.159 1.762
C12 0.621 -0.223 -1.118
H13 1.439 0.507 3.633
H14 1.584 -0.701 -1.233
F15 -2.491 2.966 -2.658
C16 1.219 0.382 2.577
H17 -1.179 -2.568 1.308
C18 -1.145 1.160 -1.981
F19 -2.549 1.190 -3.867
C20 -1.850 1.012 -0.790
C21 -0.098 -2.626 1.192
C22 0.486 -1.236 1.203
H23 0.129 -3.112 0.248
H24 3.245 -0.468 2.382
H25 0.633 0.668 -3.073
C26 -0.074 -0.373 0.077
H27 -1.842 0.140 1.171

SMILES: CC1(c2ccc(C(F)(F)F)cc2)OCCO1